## Enthalpies of isomers of C10H11NO5 (computed, isolated molecules, 298.15 K, machine-learned potential, ±3 kJ/mol)

isomer: enthalpy above the lowest of these (kJ/mol)
- CC(=O)c1c(C(=O)O)[nH]c(CCO)c1C=O: 0.0
- COC(=O)[C@@H](NOc1ccccc1)C(=O)O: 171.8